## Calculated electron affinities of radicals (isolated molecules, 298.15 K, machine-learned potential, ±0.5 kcal/mol)

radical,anion,electron affinity (kcal/mol)
[CH2]C(=O)OC=CCCN,[CH2-]C(=O)OC=CCCN,52.1
CC(=O)OC=CCC[NH],CC(=O)OC=CCC[NH-],23.6
[CH2]C(=O)OCC=CC(=O)O,[CH2-]C(=O)OCC=CC(=O)O,47.4
CC(=O)OCC=CC([O])=O,CC(=O)OCC=CC(=O)[O-],82.8
[CH2]C(=O)OCC=CC(C)(C)C,[CH2-]C(=O)OCC=CC(C)(C)C,41.4